Computed bond strengths (isolated molecules, 298.15 K, from a machine-learned potential, ±2 kJ/mol)

CC(=O)COC(=O)C(O)CO

{"bond": "C-C", "radicals_formed": "CC(=O)COC(=O)[CH]O + [CH2]O", "bond_dissociation_enthalpy_kj_per_mol": 315}
{"bond": "C-C", "radicals_formed": "C[C]=O + [CH2]OC(=O)C(O)CO", "bond_dissociation_enthalpy_kj_per_mol": 346}
{"bond": "C-O", "radicals_formed": "[CH2]C(C)=O + [O]C(=O)C(O)CO", "bond_dissociation_enthalpy_kj_per_mol": 359}
{"bond": "C-C", "radicals_formed": "[CH3] + O=[C]COC(=O)C(O)CO", "bond_dissociation_enthalpy_kj_per_mol": 361}
{"bond": "C-H", "radicals_formed": "CC(=O)COC(=O)[C](O)CO + [H]", "bond_dissociation_enthalpy_kj_per_mol": 364}
{"bond": "C-H", "radicals_formed": "CC(=O)[CH]OC(=O)C(O)CO + [H]", "bond_dissociation_enthalpy_kj_per_mol": 382}
{"bond": "C-C", "radicals_formed": "CC(=O)CO[C]=O + O[CH]CO", "bond_dissociation_enthalpy_kj_per_mol": 385}
{"bond": "C-O", "radicals_formed": "CC(=O)COC(=O)[CH]CO + [OH]", "bond_dissociation_enthalpy_kj_per_mol": 388}
{"bond": "C-H", "radicals_formed": "CC(=O)COC(=O)C(O)[CH]O + [H]", "bond_dissociation_enthalpy_kj_per_mol": 405}
{"bond": "C-H", "radicals_formed": "[CH2]C(=O)COC(=O)C(O)CO + [H]", "bond_dissociation_enthalpy_kj_per_mol": 408}
{"bond": "C-O", "radicals_formed": "[CH2]C(O)C(=O)OCC(C)=O + [OH]", "bond_dissociation_enthalpy_kj_per_mol": 408}
{"bond": "C-O", "radicals_formed": "CC(=O)C[O] + O=[C]C(O)CO", "bond_dissociation_enthalpy_kj_per_mol": 426}
{"bond": "O-H", "radicals_formed": "CC(=O)COC(=O)C(O)C[O] + [H]", "bond_dissociation_enthalpy_kj_per_mol": 454}
{"bond": "O-H", "radicals_formed": "CC(=O)COC(=O)C([O])CO + [H]", "bond_dissociation_enthalpy_kj_per_mol": 455}

Oc1cc(Cl)[nH]n1

{"bond": "O-H", "radicals_formed": "[O]c1cc(Cl)[nH]n1 + [H]", "bond_dissociation_enthalpy_kj_per_mol": 370}
{"bond": "N-H", "radicals_formed": "OC1=N[N]C(Cl)=C1 + [H]", "bond_dissociation_enthalpy_kj_per_mol": 403}
{"bond": "C-Cl", "radicals_formed": "Oc1c[c][nH]n1 + [Cl]", "bond_dissociation_enthalpy_kj_per_mol": 421}
{"bond": "C-O", "radicals_formed": "[OH] + Clc1c[c]n[nH]1", "bond_dissociation_enthalpy_kj_per_mol": 492}
{"bond": "C-H", "radicals_formed": "Oc1[c]c(Cl)[nH]n1 + [H]", "bond_dissociation_enthalpy_kj_per_mol": 515}

CS(=O)(=O)c1cc(S)cc([N+](=O)[O-])n1

{"bond": "C-N", "radicals_formed": "CS(=O)(=O)c1cc(S)c[c]n1 + O=[N+][O-]", "bond_dissociation_enthalpy_kj_per_mol": 274}
{"bond": "C-S", "radicals_formed": "[CH3] + O=[N+]([O-])c1cc(S)cc([S](=O)=O)n1", "bond_dissociation_enthalpy_kj_per_mol": 312}
{"bond": "C-S", "radicals_formed": "C[S](=O)=O + O=[N+]([O-])c1cc(S)c[c]n1", "bond_dissociation_enthalpy_kj_per_mol": 320}
{"bond": "S-H", "radicals_formed": "CS(=O)(=O)c1cc([S])cc([N+](=O)[O-])n1 + [H]", "bond_dissociation_enthalpy_kj_per_mol": 362}
{"bond": "C-S", "radicals_formed": "CS(=O)(=O)c1c[c]cc([N+](=O)[O-])n1 + [SH]", "bond_dissociation_enthalpy_kj_per_mol": 372}
{"bond": "C-H", "radicals_formed": "[CH2]S(=O)(=O)c1cc(S)cc([N+](=O)[O-])n1 + [H]", "bond_dissociation_enthalpy_kj_per_mol": 438}
{"bond": "C-H", "radicals_formed": "CS(=O)(=O)c1cc(S)[c]c([N+](=O)[O-])n1 + [H]", "bond_dissociation_enthalpy_kj_per_mol": 485}
{"bond": "C-H", "radicals_formed": "CS(=O)(=O)c1[c]c(S)cc([N+](=O)[O-])n1 + [H]", "bond_dissociation_enthalpy_kj_per_mol": 489}